Conformers of CCc1cccc2ccc(F)cc12 (computed, isolated molecules, atoms numbered as in the SMILES, hydrogens last, ±0.004 eV)

conformer	shape	relative energy (eV)
1	C1-C2-C3-C4 -99°	0.000
2	C1-C2-C3-C4 0°	0.016